# Acidities of CN(C)N1CCC(S)C1 (calculated, isolated molecules, 298.15 K, ±2 kJ/mol)

ion formed	atom	deprotonation enthalpy (kJ/mol)
CN(C)N1CCC([S-])C1	S	1461